Relaxed molecules: computed positions (Å); atoms in no particular order

25
C9H12O4
C 0.576 -1.744 -0.487
H 2.151 0.856 1.438
H 1.360 2.122 2.380
O -0.706 1.242 1.077
C 0.357 1.553 0.602
O 0.559 1.692 -0.729
H -2.009 -0.603 2.295
C -0.193 1.019 -2.954
C 1.612 1.801 1.375
C -0.508 -0.136 -2.031
H 0.846 1.135 -3.228
H 1.479 -1.108 -2.225
H -2.303 -2.323 2.014
H -1.484 -0.593 -2.121
O -0.548 -1.734 0.318
H 1.387 -2.369 -0.148
H 2.241 2.533 0.876
C 0.594 -1.032 -1.608
C -1.595 -1.603 2.416
C -0.312 -1.646 1.656
C -0.524 1.285 -1.532
O 0.796 -1.582 2.118
H -1.400 -1.794 3.465
H -1.468 1.728 -1.258
H -0.910 1.303 -3.709

SMILES: CC(=O)O/C=C\[C@@H]1C[C@@H]1OC(C)=O

21
C10H9NO
C -0.286 -0.056 0.285
O -2.234 -1.399 0.109
C -1.797 0.199 -2.914
H -2.432 1.049 -2.700
C -1.568 -0.291 -0.479
H -0.466 -1.787 1.526
H -0.659 -1.399 -2.146
C 2.103 0.422 1.636
H -1.586 -0.015 -3.950
C 1.679 1.305 0.639
H 1.665 -1.369 2.730
H -3.004 -1.592 -0.431
C 1.330 -0.693 1.956
N 4.325 0.865 2.894
C 0.491 1.059 -0.030
C -1.293 -0.547 -1.931
H 2.281 2.167 0.396
C 0.139 -0.929 1.281
H 0.167 1.735 -0.810
H -2.188 0.609 -0.392
C 3.332 0.667 2.332

SMILES: C=C[C@@H](O)c1ccc(C#N)cc1

15
C5H6FNO2
H -2.645 -0.343 -1.714
F 0.819 2.235 0.757
C -1.916 -0.015 -0.986
N 1.390 0.085 1.498
C 1.559 -0.755 0.420
H 1.636 -0.025 2.467
H -2.038 0.994 -0.610
H 1.113 0.671 -1.205
O 2.170 -1.772 0.263
H -0.571 0.918 1.317
C 0.601 0.105 -0.429
C 0.416 0.924 0.863
C -0.591 -0.626 -0.964
O -1.575 -0.991 0.006
H -0.366 -1.406 -1.682

SMILES: O=C1N[C@@H](F)[C@@H]1[C@@H]1CO1

14
C4H7NO2
H 0.830 2.039 -0.414
C 0.785 0.978 -0.618
O -1.102 0.729 1.571
C -1.569 -0.265 0.646
N 0.512 0.703 -1.834
H 1.448 -0.922 0.072
H 1.735 0.417 1.189
H -2.361 -0.897 1.025
C -0.239 -0.358 1.236
H 0.274 -0.737 -2.984
O 0.436 -0.686 -2.041
C 1.020 -0.008 0.483
H -1.671 0.076 -0.375
H -0.096 -1.066 2.046

SMILES: O/N=C\C[C@@H]1CO1